Computed heats of reaction (isolated molecules, 298.15 K, ±0.8 kcal/mol)

reaction: type | ΔH (kcal/mol)
NNc1ccncn1 + O[N+](=O)[O-] (nitric acid) → NNc1ccnc([N+](=O)[O-])n1 + O (water): nitration of the aromatic ring with nitric acid | -26.4
NNc1ccnn1C(=O)OC1CCC(C(=O)O)C1 + C (methane) → CC1CCC(OC(=O)n2nccc2NN)C1 + O=CO (formic acid): exchange of groups with methane | 9.7